## Torsional energies of CC(=O)/C=C/N, computed (isolated molecules, the rest relaxed at each angle, atoms numbered as in the SMILES, hydrogens last, ±0.4 kJ/mol)

C1-C2-C4-C5 angle (degrees),energy (kJ/mol)
-165,1.4
-150,5.8
-135,13.1
-120,22.8
-105,33.5
-90,40.6
-75,34.5
-60,24.2
-45,15.4
-30,8.6
-15,3.9
0,2.3
15,3.9
30,8.6
45,15.4
60,24.2
75,34.5
90,40.6
105,33.5
120,22.8
135,13.1
150,5.8
165,1.4
180,0.0